## Reaction energies, calculated (gas phase, 298.15 K, from a machine-learned potential, ±0.6 kcal/mol)

reaction: reaction enthalpy (kcal/mol); Gibbs energy of reaction (kcal/mol)
CC(O[N+](=O)[O-])c1ccc(C(F)(F)F)cc1 + C (methane) -> CC (ethane) + O=[N+]([O-])OCc1ccc(C(F)(F)F)cc1: 7.0; 6.0
CC(O[N+](=O)[O-])c1ccc(C(F)(F)F)cc1 + C (methane) -> CCO[N+](=O)[O-] (ethyl nitrate) + Cc1ccc(C(F)(F)F)cc1: 4.1; 0.6
CC(O[N+](=O)[O-])c1ccc(C(F)(F)F)cc1 + O (water) -> CC(O)c1ccc(C(F)(F)F)cc1 + O[N+](=O)[O-] (nitric acid): 5.1; 3.2
CC(O[N+](=O)[O-])c1ccc(C(F)(F)F)cc1 + ClCl (chlorine) -> CC(Cl)(O[N+](=O)[O-])c1ccc(C(F)(F)F)cc1 + Cl (hydrogen chloride): -26.2; -25.0
CC(O[N+](=O)[O-])c1ccc(C(F)(F)F)cc1 + O[N+](=O)[O-] (nitric acid) -> CC(O[N+](=O)[O-])c1ccc(C(F)(F)F)cc1[N+](=O)[O-] + O (water): -25.9; -24.0
CC(O[N+](=O)[O-])c1ccc(C(F)(F)F)cc1 + ClCl (chlorine) -> O=[N+]([O-])OC(CCl)c1ccc(C(F)(F)F)cc1 + Cl (hydrogen chloride): -25.4; -25.0
CC(O[N+](=O)[O-])c1ccc(C(F)(F)F)cc1 + O[N+](=O)[O-] (nitric acid) -> CC(O[N+](=O)[O-])c1ccc(C(F)(F)F)c([N+](=O)[O-])c1 + O (water): -21.4; -19.5
CC(O[N+](=O)[O-])c1ccc(C(F)(F)F)cc1 + ClCl (chlorine) -> CC(O[N+](=O)[O-])c1ccc(C(F)(F)F)c(Cl)c1 + Cl (hydrogen chloride): -25.8; -24.9
CC(O[N+](=O)[O-])c1cccs1 + ClCl (chlorine) -> CC(Cl)(O[N+](=O)[O-])c1cccs1 + Cl (hydrogen chloride): -26.0; -24.9
CC(O[N+](=O)[O-])c1cccs1 + C (methane) -> CCO[N+](=O)[O-] (ethyl nitrate) + Cc1cccs1 (2-methylthiophene): 4.3; 1.3
CC(O[N+](=O)[O-])c1cccs1 + C (methane) -> CC (ethane) + O=[N+]([O-])OCc1cccs1: 6.7; 5.6
CC(O[N+](=O)[O-])c1cccs1 + O[N+](=O)[O-] (nitric acid) -> CC(O[N+](=O)[O-])c1sccc1[N+](=O)[O-] + O (water): -28.3; -26.5
CC(O[N+](=O)[O-])c1cccs1 + ClCl (chlorine) -> CC(O[N+](=O)[O-])c1sccc1Cl + Cl (hydrogen chloride): -27.7; -27.2
CC(O[N+](=O)[O-])c1cccs1 + O[N+](=O)[O-] (nitric acid) -> CC(O[N+](=O)[O-])c1ccc([N+](=O)[O-])s1 + O (water): -25.4; -24.0
CC(O[N+](=O)[O-])c1cccs1 + O (water) -> CC(O)c1cccs1 + O[N+](=O)[O-] (nitric acid): 5.7; 4.0
CC(O[N+](=O)[O-])c1cccs1 + ClCl (chlorine) -> O=[N+]([O-])OC(CCl)c1cccs1 + Cl (hydrogen chloride): -25.6; -25.2
CC(O[N+](=O)[O-])c1ccncc1 + O (water) -> CC(O)c1ccncc1 + O[N+](=O)[O-] (nitric acid): 5.0; 3.4
CC(O[N+](=O)[O-])c1ccncc1 + ClCl (chlorine) -> CC(O[N+](=O)[O-])c1ccnc(Cl)c1 + Cl (hydrogen chloride): -30.5; -29.8
CC(O[N+](=O)[O-])c1ccncc1 + O[N+](=O)[O-] (nitric acid) -> CC(O[N+](=O)[O-])c1ccncc1[N+](=O)[O-] + O (water): -26.2; -24.2
CC(O[N+](=O)[O-])c1ccncc1 + O[N+](=O)[O-] (nitric acid) -> CC(O[N+](=O)[O-])c1ccnc([N+](=O)[O-])c1 + O (water): -28.1; -26.5
CC(O[N+](=O)[O-])c1ccncc1 + ClCl (chlorine) -> CC(O[N+](=O)[O-])c1ccncc1Cl + Cl (hydrogen chloride): -28.7; -27.9
CC(O[N+](=O)[O-])c1ccncc1 + C (methane) -> CC (ethane) + O=[N+]([O-])OCc1ccncc1: 7.1; 6.1
CC(O[N+](=O)[O-])c1ccncc1 + ClCl (chlorine) -> O=[N+]([O-])OC(CCl)c1ccncc1 + Cl (hydrogen chloride): -25.4; -24.9
CC(O[N+](=O)[O-])c1ccncc1 + ClCl (chlorine) -> CC(Cl)(O[N+](=O)[O-])c1ccncc1 + Cl (hydrogen chloride): -26.3; -25.0
CC([SiH3])O[N+](=O)[O-] + C (methane) -> CC (ethane) + O=[N+]([O-])OC[SiH3]: 4.9; 3.8
CC([SiH3])O[N+](=O)[O-] + ClCl (chlorine) -> O=[N+]([O-])OC([SiH3])CCl + Cl (hydrogen chloride): -26.3; -25.7
CC([SiH3])O[N+](=O)[O-] + ClCl (chlorine) -> CC([SiH3])(Cl)O[N+](=O)[O-] + Cl (hydrogen chloride): -28.9; -27.5
CC([SiH3])O[N+](=O)[O-] + O (water) -> CC(O)[SiH3] + O[N+](=O)[O-] (nitric acid): 7.2; 5.7
CCC(C)O[N+](=O)[O-] + ClCl (chlorine) -> CCC(C)(Cl)O[N+](=O)[O-] + Cl (hydrogen chloride): -27.1; -26.1
CCC(C)O[N+](=O)[O-] + O (water) -> CCC(C)O + O[N+](=O)[O-] (nitric acid): 6.4; 5.0
CCC(C)O[N+](=O)[O-] + C (methane) -> CC (ethane) + CCCO[N+](=O)[O-]: 6.5; 5.4
CCC(C)O[N+](=O)[O-] + ClCl (chlorine) -> CC(Cl)C(C)O[N+](=O)[O-] + Cl (hydrogen chloride): -29.1; -28.3
CCCCO[N+](=O)[O-] + O (water) -> CCCCO (1-butanol) + O[N+](=O)[O-] (nitric acid): 6.8; 5.5
CCCCO[N+](=O)[O-] + C (methane) -> CCCC (butane) + CO[N+](=O)[O-] (methyl nitrate): 5.6; 4.2
CCCCO[N+](=O)[O-] + ClCl (chlorine) -> CC(Cl)CCO[N+](=O)[O-] + Cl (hydrogen chloride): -31.7; -30.6
CCCCO[N+](=O)[O-] + C (methane) -> CCC (propane) + CCO[N+](=O)[O-] (ethyl nitrate): 2.6; 1.2
CCCCO[N+](=O)[O-] + ClCl (chlorine) -> O=[N+]([O-])OCCCCCl + Cl (hydrogen chloride): -28.8; -28.0
CN(C)CCO[N+](=O)[O-] + C (methane) -> CCO[N+](=O)[O-] (ethyl nitrate) + CN(C)C (trimethylamine): 2.6; 0.7
CN(C)CCO[N+](=O)[O-] + ClCl (chlorine) -> CN(C)C(Cl)CO[N+](=O)[O-] + Cl (hydrogen chloride): -34.7; -34.3
CN(C)CCO[N+](=O)[O-] + ClCl (chlorine) -> CN(CCl)CCO[N+](=O)[O-] + Cl (hydrogen chloride): -33.8; -33.4
CN(C)CCO[N+](=O)[O-] + O (water) -> CN(C)CCO + O[N+](=O)[O-] (nitric acid): 3.7; 2.1
CN(C)CCO[N+](=O)[O-] + C (methane) -> CCN(C)C + CO[N+](=O)[O-] (methyl nitrate): 4.8; 2.3
COC(=O)CCO[N+](=O)[O-] + C (methane) -> CCO[N+](=O)[O-] (ethyl nitrate) + COC(C)=O (methyl acetate): 1.0; -1.8
COC(=O)CCO[N+](=O)[O-] + ClCl (chlorine) -> COC(=O)C(Cl)CO[N+](=O)[O-] + Cl (hydrogen chloride): -24.0; -23.5
COC(=O)CCO[N+](=O)[O-] + O (water) -> CO (methanol) + O=C(O)CCO[N+](=O)[O-]: 5.3; 3.9
COC(=O)CCO[N+](=O)[O-] + O (water) -> COC(=O)CCO + O[N+](=O)[O-] (nitric acid): 3.2; 2.1
COC(=O)CCO[N+](=O)[O-] + C (methane) -> CCC(=O)OC + CO[N+](=O)[O-] (methyl nitrate): 4.0; 1.6
COC(=O)CCO[N+](=O)[O-] + ClCl (chlorine) -> O=C(CCO[N+](=O)[O-])OCCl + Cl (hydrogen chloride): -27.8; -26.9
COCC(C)O[N+](=O)[O-] + O (water) -> COCC(C)O + O[N+](=O)[O-] (nitric acid): 3.1; 2.0
COCC(C)O[N+](=O)[O-] + C (methane) -> CC(C)O[N+](=O)[O-] + COC (dimethyl ether): 3.8; 2.5
COCC(C)O[N+](=O)[O-] + ClCl (chlorine) -> COCC(CCl)O[N+](=O)[O-] + Cl (hydrogen chloride): -26.3; -25.6
COCC(C)O[N+](=O)[O-] + ClCl (chlorine) -> COCC(C)(Cl)O[N+](=O)[O-] + Cl (hydrogen chloride): -27.5; -26.4
COCC(C)O[N+](=O)[O-] + C (methane) -> CC (ethane) + COCCO[N+](=O)[O-]: 6.6; 5.8
COCCCO[N+](=O)[O-] + C (methane) -> CCCO[N+](=O)[O-] + COC (dimethyl ether): 6.0; 4.3
COCCCO[N+](=O)[O-] + O (water) -> COCCCO + O[N+](=O)[O-] (nitric acid): 5.2; 4.2
COCCCO[N+](=O)[O-] + ClCl (chlorine) -> COC(Cl)CCO[N+](=O)[O-] + Cl (hydrogen chloride): -34.1; -33.3
COCCCO[N+](=O)[O-] + C (methane) -> CCOC + CCO[N+](=O)[O-] (ethyl nitrate): 2.8; 0.5
COCCCO[N+](=O)[O-] + ClCl (chlorine) -> COCC(Cl)CO[N+](=O)[O-] + Cl (hydrogen chloride): -27.7; -27.0
Cc1ccc(C(C)O[N+](=O)[O-])cc1 + O (water) -> Cc1ccc(C(C)O)cc1 + O[N+](=O)[O-] (nitric acid): 5.9; 4.2
Cc1ccc(C(C)O[N+](=O)[O-])cc1 + ClCl (chlorine) -> Cc1ccc(C(C)O[N+](=O)[O-])cc1Cl + Cl (hydrogen chloride): -30.0; -28.6
Cc1ccc(C(C)O[N+](=O)[O-])cc1 + C (methane) -> CCO[N+](=O)[O-] (ethyl nitrate) + Cc1ccc(C)cc1: 5.4; 2.5
Cc1ccc(C(C)O[N+](=O)[O-])cc1 + O[N+](=O)[O-] (nitric acid) -> Cc1ccc(C(C)O[N+](=O)[O-])c([N+](=O)[O-])c1 + O (water): -28.2; -26.3
Cc1ccc(C(C)O[N+](=O)[O-])cc1 + ClCl (chlorine) -> Cc1ccc(C(C)O[N+](=O)[O-])c(Cl)c1 + Cl (hydrogen chloride): -29.4; -28.7
Cc1ccc(C(C)O[N+](=O)[O-])cc1 + O[N+](=O)[O-] (nitric acid) -> Cc1ccc(C(C)O[N+](=O)[O-])cc1[N+](=O)[O-] + O (water): -28.0; -25.6
Cc1ccc(C(C)O[N+](=O)[O-])cc1 + ClCl (chlorine) -> Cc1ccc(C(C)(Cl)O[N+](=O)[O-])cc1 + Cl (hydrogen chloride): -26.6; -25.4
Cc1ccc(C(C)O[N+](=O)[O-])cc1 + ClCl (chlorine) -> Cc1ccc(C(CCl)O[N+](=O)[O-])cc1 + Cl (hydrogen chloride): -26.0; -25.7
NC(=O)CCO[N+](=O)[O-] + O (water) -> N (ammonia) + O=C(O)CCO[N+](=O)[O-]: 1.3; 1.5
NC(=O)CCO[N+](=O)[O-] + O (water) -> NC(=O)CCO + O[N+](=O)[O-] (nitric acid): 2.9; 1.7
NC(=O)CCO[N+](=O)[O-] + ClCl (chlorine) -> NC(=O)CC(Cl)O[N+](=O)[O-] + Cl (hydrogen chloride): -29.3; -28.8
NC(=O)CCO[N+](=O)[O-] + ClCl (chlorine) -> NC(=O)C(Cl)CO[N+](=O)[O-] + Cl (hydrogen chloride): -26.7; -25.7
NC(=O)CCO[N+](=O)[O-] + C (methane) -> CC(N)=O (acetamide) + CCO[N+](=O)[O-] (ethyl nitrate): 1.7; -1.5
NC(=O)CCO[N+](=O)[O-] + C (methane) -> CCCO[N+](=O)[O-] + NC=O (formamide): 7.7; 5.4